Proton affinities of CCS(=O)(=O)NCCN (calculated, isolated molecules, 298.15 K, machine-learned potential, ±0.02 eV)

ion formed	atom	proton affinity (eV)
CCS(=O)(=O)NCC[NH3+]	N	9.799